# (GaAs)3 clusters (±0.05 eV), computed

| isomer | shape | neighbours per atom | relative energy (eV) |
| --- | --- | --- | --- |
| A | compact | 3.7 | 0.0 |
| B | compact | 3.0 | 0.4 |
| C | compact | 3.0 | 0.4 |
| D | round | 3.3 | 0.5 |
| E | long | 3.3 | 0.7 |

Isomer A (Å):
Ga (1.47, -0.96, -1.46); Ga (-0.49, -1.23, 0.43); As (-0.40, 1.08, -1.10); As (-1.04, 1.06, 1.26); Ga (0.30, 3.35, 0.22); As (1.32, 0.86, 0.65)

Neighbours:
As: 2 with 2 As and 3 Ga, 1 with 2 As and 2 Ga
Ga: 2 with 3 As, 1 with 2 As

Isomer B (Å):
As (-0.21, 0.15, 0.19); Ga (0.05, 0.15, -2.74); As (-2.02, 1.05, -1.19); Ga (-1.19, -1.70, -1.30); Ga (-3.64, -0.98, -2.06); As (-2.49, -0.56, 0.60)

Neighbours:
As: 1 with 2 As and 1 Ga, 1 with 2 As and 3 Ga, 1 with 2 As and 2 Ga
Ga: 1 with 1 As, 1 with 3 As, 1 with 2 As

Isomer C (Å):
As (-1.98, -0.49, 1.54); As (-0.94, -1.05, -1.90); Ga (0.14, -3.10, 0.68); Ga (-2.20, -2.19, -0.17); As (0.06, -0.51, 0.23); Ga (-2.29, 0.85, -0.69)

Neighbours:
As: 2 with 1 As and 2 Ga, 1 with 2 As and 3 Ga
Ga: 2 with 3 As, 1 with 1 As